# Computed tautomers (isolated molecules, 298.15 K, from a machine-learned potential, ±0.014 eV)

tautomer A         tautomer B         ΔH (A to B) (eV)  ΔG (A to B) (eV)  B at equilibrium (%)
Sc1ncc[nH]1        S=c1[nH]cc[nH]1    -0.271            -0.208            >99
c1nc(C2CC2)c[nH]1  c1ncc(C2CC2)[nH]1  -0.017            -0.020            68